Proton affinities (computed, isolated molecules, 298.15 K, from a machine-learned potential, ±0.5 kcal/mol):

**CC(=O)CC1CC1OC(C)=O**

| ion formed | atom | proton affinity (kcal/mol) |
| --- | --- | --- |
| CC(=O)CC1CC1OC(C)=[OH+] | O | 218.7 |
| CC(=O)OC1CC1CC(C)=[OH+] | O | 218.7 |

**CC(=O)CC1CC1S(C)(=O)=O**

| ion formed | atom | proton affinity (kcal/mol) |
| --- | --- | --- |
| CC(=O)CC1CC1S(C)(=O)=[OH+] | O | 212.1 |
| CC(=[OH+])CC1CC1S(C)(=O)=O | O | 209.6 |

**CC(=O)NC1CC1CC#N**

| ion formed | atom | proton affinity (kcal/mol) |
| --- | --- | --- |
| CC(=[OH+])NC1CC1CC#N | O | 213.9 |
| CC(=O)NC1CC1CC#[NH+] | N | 194.8 |

**CC(=O)NC1CC1[N+](=O)[O-]**

| ion formed | atom | proton affinity (kcal/mol) |
| --- | --- | --- |
| CC(=[OH+])NC1CC1[N+](=O)[O-] | O | 210.0 |

**CC(=O)NC1CC1c1ccc(C(F)(F)F)cc1**

| ion formed | atom | proton affinity (kcal/mol) |
| --- | --- | --- |
| CC(=[OH+])NC1CC1c1ccc(C(F)(F)F)cc1 | O | 214.3 |

**CC(=O)OC1CC1C#N**

| ion formed | atom | proton affinity (kcal/mol) |
| --- | --- | --- |
| CC(=O)OC1CC1C#[NH+] | N | 193.8 |
| CC(=[OH+])OC1CC1C#N | O | 193.3 |
| CC(=O)[OH+]C1CC1C#N | O | 175.1 |

**CC(=O)OC1CC1c1ccc([N+](=O)[O-])cc1**

| ion formed | atom | proton affinity (kcal/mol) |
| --- | --- | --- |
| CC(=[OH+])OC1CC1c1ccc([N+](=O)[O-])cc1 | O | 195.1 |
| CC(=O)[OH+]C1CC1c1ccc([N+](=O)[O-])cc1 | O | 178.0 |